Bond dissociation enthalpy by substituent, computed (isolated molecules, 298.15 K, from a machine-learned potential, ±0.02 eV):

substituent: molecule; product; bond dissociation enthalpy (eV)
methoxy: CCNC(=O)C(N)OC; CCNC(=O)C([NH])OC + [H]; 4.338
ethyl: CCNC(=O)C(N)CC; CCNC(=O)C([NH])CC + [H]; 4.342
methylthio: CCNC(=O)C(N)SC; CCNC(=O)C([NH])SC + [H]; 4.345
phenoxy: CCNC(=O)C(N)Oc1ccccc1; CCNC(=O)C([NH])Oc1ccccc1 + [H]; 4.366
phenyl: CCNC(=O)C(N)c1ccccc1; CCNC(=O)C([NH])c1ccccc1 + [H]; 4.377
4-methoxyphenyl: CCNC(=O)C(N)c1ccc(OC)cc1; CCNC(=O)C([NH])c1ccc(OC)cc1 + [H]; 4.379
vinyl: C=CC(N)C(=O)NCC; C=CC([NH])C(=O)NCC + [H]; 4.384
carboxy: CCNC(=O)C(N)C(=O)O; CCNC(=O)C([NH])C(=O)O + [H]; 4.391
cyano: CCNC(=O)C(N)C#N; CCNC(=O)C([NH])C#N + [H]; 4.409
hydroxy: CCNC(=O)C(N)O; CCNC(=O)C([NH])O + [H]; 4.427
methylsulfonyl: CCNC(=O)C(N)S(C)(=O)=O; CCNC(=O)C([NH])S(C)(=O)=O + [H]; 4.431
nitro: CCNC(=O)C(N)[N+](=O)[O-]; CCNC(=O)C([NH])[N+](=O)[O-] + [H]; 4.518